Bonds broken and formed (computed, gas phase, 298.15 K, bond dissociation enthalpies in kcal/mol, machine-learned potential, ±0.5 kcal/mol)

CCCCCCCC(C)C + C -> CCCCCCCCC(C)C + [H][H]: ΔH 13.3 kcal/mol
  broken: C-H in CCCCCCCC(C)C 101.4, C-H in C 104.7
  formed: C-C in CCCCCCCCC(C)C 88.7, H-H in [H][H] 104.1